Conformers (calculated, gas phase, atoms numbered as in the SMILES, hydrogens last, from a machine-learned potential, ±0.1 kcal/mol)

**C=C(C)C[C@@H](CO)c1ccc(C(F)(F)F)cc1**

| conformer | shape | relative energy (kcal/mol) |
| --- | --- | --- |
| 1 | C1-C2-C4-C5 119°; C2-C4-C5-C6 -180°; C4-C5-C6-O7 -175°; C5-C6-O7-H28 -61°; C4-C5-C8-C9 122° | 0.00 |
| 2 | C1-C2-C4-C5 -119°; C2-C4-C5-C6 51°; C4-C5-C6-O7 49°; C5-C6-O7-H28 -79°; C4-C5-C8-C9 102° | 0.39 |
| 3 | C1-C2-C4-C5 115°; C2-C4-C5-C6 176°; C4-C5-C6-O7 -61°; C5-C6-O7-H28 -180°; C4-C5-C8-C9 -59° | 0.83 |
| 4 | C1-C2-C4-C5 -9°; C2-C4-C5-C6 173°; C4-C5-C6-O7 -175°; C5-C6-O7-H28 -61°; C4-C5-C8-C9 -46° | 0.85 |
| 5 | C1-C2-C4-C5 8°; C2-C4-C5-C6 73°; C4-C5-C6-O7 -174°; C5-C6-O7-H28 -61°; C4-C5-C8-C9 124° | 1.35 |

**CO[C@H]1[C@@H](C(=O)O)CCC[C@H]1NC(=O)c1cnc(Cl)cn1**

| conformer | shape | relative energy (kcal/mol) |
| --- | --- | --- |
| 1 | C1-O2-C3-C4 127°; C3-C4-C5-O6 -24°; C4-C5-O7-H27 178°; C10-C11-N12-C13 -155°; C11-N12-C13-O14 7°; O2 on C3 axial; C5 on C4 equatorial; N12 on C11 equatorial | 0.00 |
| 2 | C1-O2-C3-C4 166°; C3-C4-C5-O6 64°; C4-C5-O7-H27 -179°; C10-C11-N12-C13 -119°; C11-N12-C13-O14 2°; O2 on C3 equatorial; C5 on C4 axial; N12 on C11 axial; hydrogen bond N12-H···O6 1.98 Å | 0.74 |
| 3 | C1-O2-C3-C4 175°; C3-C4-C5-O6 142°; C4-C5-O7-H27 4°; C10-C11-N12-C13 -81°; C11-N12-C13-O14 1°; O2 on C3 equatorial; C5 on C4 axial; N12 on C11 axial; hydrogen bond O7-H···O2 1.74 Å | 1.45 |
| 4 | C1-O2-C3-C4 73°; C3-C4-C5-O6 72°; C4-C5-O7-H27 179°; C10-C11-N12-C13 -102°; C11-N12-C13-O14 1°; O2 on C3 equatorial; C5 on C4 axial; N12 on C11 axial; hydrogen bond N12-H···O6 2.00 Å | 2.65 |
| 5 | C1-O2-C3-C4 73°; C3-C4-C5-O6 78°; C4-C5-O7-H27 179°; C10-C11-N12-C13 -116°; C11-N12-C13-O14 2°; O2 on C3 equatorial; C5 on C4 axial; N12 on C11 axial; hydrogen bond N12-H···O6 2.05 Å | 2.67 |

**COc1cc(Cl)c2[nH]nnc2c1C**

| conformer | shape | relative energy (kcal/mol) |
| --- | --- | --- |
| 1 | C1-O2-C3-C4 1° | 0.00 |
| 2 | C1-O2-C3-C4 -96° | 1.67 |
| 3 | C1-O2-C3-C4 -66° | 1.82 |

**CC(C)(C)c1nccc(OC(F)(F)F)n1**

| conformer | shape | relative energy (kcal/mol) |
| --- | --- | --- |
| 1 | C1-C2-C5-N6 66°; C8-C9-O10-C11 180°; C9-O10-C11-F12 -62° | 0.00 |
| 2 | C1-C2-C5-N6 95°; C8-C9-O10-C11 1°; C9-O10-C11-F12 180° | 1.86 |
| 3 | C1-C2-C5-N6 120°; C8-C9-O10-C11 78°; C9-O10-C11-F12 -66° | 2.99 |

**COc1ccc(C(F)(F)F)cc1S**

| conformer | shape | relative energy (kcal/mol) |
| --- | --- | --- |
| 1 | C1-O2-C3-C4 0°; C5-C6-C7-F8 131°; C11-C12-S13-H20 179° | 0.00 |
| 2 | C1-O2-C3-C4 -1°; C5-C6-C7-F8 144°; C11-C12-S13-H20 -180° | 0.00 |
| 3 | C1-O2-C3-C4 0°; C5-C6-C7-F8 -45°; C11-C12-S13-H20 -179° | 0.07 |

**N#Cc1ccc(CC(=O)CCN)cc1**

| conformer | shape | relative energy (kcal/mol) |
| --- | --- | --- |
| 1 | C5-C6-C7-C8 107°; C6-C7-C8-O9 93°; C7-C8-C10-C11 170°; C8-C10-C11-N12 -65°; C10-C11-N12-H23 -168° | 0.00 |
| 2 | C5-C6-C7-C8 75°; C6-C7-C8-O9 4°; C7-C8-C10-C11 -170°; C8-C10-C11-N12 64°; C10-C11-N12-H23 -76° | 0.49 |
| 3 | C5-C6-C7-C8 -66°; C6-C7-C8-O9 94°; C7-C8-C10-C11 175°; C8-C10-C11-N12 66°; C10-C11-N12-H23 59° | 0.94 |
| 4 | C5-C6-C7-C8 61°; C6-C7-C8-O9 -113°; C7-C8-C10-C11 50°; C8-C10-C11-N12 51°; C10-C11-N12-H23 178° | 1.10 |